Computed tautomeric equilibria (gas phase, 298.15 K, from a machine-learned potential, ±0.4 kcal/mol):

| tautomer A | tautomer B | ΔH (A to B) (kcal/mol) | ΔG (A to B) (kcal/mol) | B at equilibrium (%) |
| --- | --- | --- | --- | --- |
| CP(C)Nc1nn[nH]n1 | CP(C)Nc1nnn[nH]1 | 1.1 | 0.7 | 25 |
| CP(C)N=c1nn[nH][nH]1 | CP(C)Nc1nnn[nH]1 | -30.0 | -30.2 | >99 |
| CP(C)N=c1[nH]nn[nH]1 | CP(C)Nc1nnn[nH]1 | -9.1 | -9.1 | >99 |
| CS(=O)(=O)CN=CC=C(O)O | CS(=O)(=O)CN=CCC(=O)O | -6.4 | -7.7 | >99 |
| CS(=O)(=O)CNC=CC(=O)O | CS(=O)(=O)CN=CCC(=O)O | 2.7 | 2.0 | 3 |
| C=C(O)c1cscc1-c1ccccc1 | CC(=O)c1cscc1-c1ccccc1 | -11.2 | -11.4 | >99 |
| COC(O)=CNC(=O)CS(C)=O | COC(=O)CNC(=O)CS(C)=O | -23.2 | -23.3 | >99 |
| COC(O)=CN=C(O)CS(C)=O | COC(=O)CNC(=O)CS(C)=O | -33.6 | -33.4 | >99 |
| COC(=O)CN=C(O)CS(C)=O | COC(=O)CNC(=O)CS(C)=O | -14.9 | -14.8 | >99 |
| COC(O)=CNC(O)=CS(C)=O | COC(=O)CNC(=O)CS(C)=O | -41.5 | -41.8 | >99 |
| CSNC=CC=O | CSN=CC=CO | 2.4 | 2.7 | 1 |
| CSN=CCC=O | CSN=CC=CO | -3.5 | -2.2 | 98 |
| CC=C1C=C(OC)N=N1 | C=Cc1cc(OC)[nH]n1 | -16.9 | -16.9 | >99 |
| C=Cc1cc(OC)n[nH]1 | C=Cc1cc(OC)[nH]n1 | 1.7 | 1.9 | 4 |
| N=C(O)CC=CC(N)=O | NC(=O)C=CCC(N)=O | -11.8 | -12.4 | >99 |
| NC(=O)C=CC=C(N)O | NC(=O)C=CCC(N)=O | -14.0 | -14.2 | >99 |
| N=C(O)C=CCC(N)=O | NC(=O)C=CCC(N)=O | -14.0 | -14.6 | >99 |
| N=C(O)C=CC=C(N)O | NC(=O)C=CCC(N)=O | -29.1 | -28.8 | >99 |
| OC(=CS)OCc1ccccc1 | O=C(CS)OCc1ccccc1 | -20.8 | -21.2 | >99 |
| OC(C=S)OCc1ccccc1 | O=C(CS)OCc1ccccc1 | -27.0 | -27.3 | >99 |
| CC(C)(C)C1C=C(O)N(C(F)(F)F)C1 | CC(C)(C)C1CC(=O)N(C(F)(F)F)C1 | -22.1 | -22.3 | >99 |
| CN(C)NC=C(O)O | CN(C)NCC(=O)O | -21.2 | -20.8 | >99 |
| N=C(O)c1cc2ccc(CO)cc2o1 | NC(=O)c1cc2ccc(CO)cc2o1 | -11.7 | -12.3 | >99 |
| C=C(O)OC(C#CC)c1ccccc1 | CC#CC(OC(C)=O)c1ccccc1 | -26.3 | -26.9 | >99 |